Distorted molecules, calculated positions (Å) and forces (kcal/mol/Å, ±0.2). Atoms in the order of the SMILES, hydrogens last

COCCN(C)[N+](=O)[O-]:

Energy above the relaxed shape: 131.2 kcal/mol

19
positions, forces
C 0.784 2.755 0.025 43.6 -211.2 -111.7
O 0.245 1.393 0.361 -130.1 51.0 -11.3
C 0.978 0.410 0.817 74.5 -92.0 -34.1
C 0.002 -0.992 1.032 74.7 105.3 74.2
N -0.489 -1.346 -0.159 -184.0 69.7 52.6
C -2.049 -0.735 -0.699 149.5 32.4 115.1
N 0.163 -1.908 -1.012 186.0 -35.6 -10.4
O 1.457 -2.150 -0.755 -70.1 -0.4 -10.1
O -0.359 -2.068 -2.037 -36.5 -42.3 -127.6
H 1.328 2.288 -0.833 16.5 48.6 6.2
H 0.042 3.288 -0.261 -107.5 87.0 -28.7
H 1.254 2.793 0.839 101.0 61.7 136.8
H 1.691 0.073 -0.083 -15.9 8.5 48.7
H 1.581 0.671 1.711 -6.0 -9.8 -2.4
H 0.593 -1.776 1.441 15.0 -9.4 11.0
H -0.689 -0.589 1.776 -13.6 -15.1 -11.7
H -1.612 -0.026 -1.245 13.1 63.1 -67.3
H -2.378 -1.560 -1.018 -76.4 -128.3 -67.4
H -2.289 -0.395 0.242 -34.0 17.0 38.3

C[S@](=O)CC(=O)C(=O)C[C@@H]1CO1:

Energy above the relaxed shape: 27.2 kcal/mol

22
positions, forces
C -0.076 -0.930 2.427 -103.3 -49.3 22.8
S -1.405 0.305 2.103 23.0 -38.4 -20.2
O -2.095 -0.245 0.900 -3.7 10.8 10.4
C -0.276 1.586 1.569 48.3 7.8 26.7
C 0.674 1.222 0.401 77.1 -30.4 75.2
O 1.855 0.856 0.635 -63.1 23.0 -13.7
C 0.148 1.278 -0.974 40.7 -47.5 12.7
O -0.824 1.910 -1.108 -78.6 53.6 -30.8
C 0.861 0.481 -2.016 54.6 72.7 -7.0
C 0.533 -0.927 -2.022 49.2 -47.1 -26.5
C -0.719 -1.450 -1.666 -50.0 -9.7 41.9
O 0.464 -1.628 -0.780 -23.0 11.2 -5.9
H 0.386 -1.304 1.575 19.0 -0.1 -40.8
H -0.692 -1.838 2.834 22.9 36.3 -13.5
H 0.549 -0.640 3.179 41.2 22.7 42.5
H -0.893 2.388 1.281 -18.0 25.2 -8.8
H 0.293 1.889 2.551 -17.3 -14.4 -46.8
H 1.987 0.700 -1.746 -43.9 -18.8 -19.9
H 0.604 0.973 -2.986 7.7 -13.3 13.6
H 1.091 -1.557 -2.728 -1.0 15.2 -1.8
H -1.485 -0.778 -1.221 14.2 -15.1 -7.8
H -1.095 -2.388 -2.066 4.1 5.4 -2.4